Calculated isomers of C14H14O2 (isolated molecules, 298.15 K, ±1.1 kJ/mol)

isomer: relative enthalpy (kJ/mol)
COc1ccc(/C=C(\C)c2ccco2)cc1: 0.0
COc1ccc(/C=C(/C)c2ccco2)cc1: 8.6